Bonds broken and formed (calculated, gas phase, 298.15 K, bond dissociation enthalpies in kJ/mol, ±1.9 kJ/mol)

CC(C#N)CC#N + methane (C) → CC(C)CC#N + hydrogen cyanide (C#N): ΔH 25.8 kJ/mol
  broken: C-C in CC(C#N)CC#N 493.6, C-H in methane (C) 438.0
  formed: C-C in CC(C)CC#N 377.5, C-H in hydrogen cyanide (C#N) 528.3

C#CCC(=O)Br + chlorine (ClCl) → chloroacetylene (C#CCl) + O=C(Br)CCl: ΔH -40.5 kJ/mol
  broken: C-C in C#CCC(=O)Br 491.9, Cl-Cl in chlorine (ClCl) 242.0
  formed: C-Cl in chloroacetylene (C#CCl) 458.6, C-Cl in O=C(Br)CCl 315.8